## Calculated conformers (isolated molecules, atoms numbered as in the SMILES, hydrogens last, from a machine-learned potential, ±0.1 kcal/mol)

### C1CCC[C@H]2SCNC[C@H]2CC1

conformer: shape | ΔE (kcal/mol)
- 1: C4 on C5 equatorial; C11 on C10 axial | 0.00
- 2: C4 on C5 axial; C11 on C10 equatorial | 1.86
- 3: C4 on C5 equatorial; C11 on C10 axial | 2.65
- 4: differs in other angles | 3.61
- 5: differs in other angles | 7.07

### C1CCC[C@H]2SCNC[C@@H]2CC1

- 1: C4 on C5 equatorial; C11 on C10 equatorial | 0.00
- 2: differs in other angles | 0.35
- 3: C4 on C5 equatorial; C11 on C10 equatorial | 0.62
- 4: differs in other angles | 3.96
- 5: differs in other angles | 4.35

### CP(C)c1cc(C(=O)N[C@H]2CCNc3cnoc32)ncn1

- 1: C1-P2-C4-C5 31°; C5-C6-C7-O8 2°; C6-C7-N9-C10 178°; C7-N9-C10-C11 81° | 0.00
- 2: C1-P2-C4-C5 -135°; C5-C6-C7-O8 1°; C6-C7-N9-C10 176°; C7-N9-C10-C11 79° | 0.08
- 3: C1-P2-C4-C5 131°; C5-C6-C7-O8 1°; C6-C7-N9-C10 177°; C7-N9-C10-C11 83° | 0.86
- 4: C1-P2-C4-C5 135°; C5-C6-C7-O8 3°; C6-C7-N9-C10 178°; C7-N9-C10-C11 87° | 0.91
- 5: C1-P2-C4-C5 -30°; C5-C6-C7-O8 0°; C6-C7-N9-C10 176°; C7-N9-C10-C11 77° | 0.92